**Proton affinities, calculated (gas phase, 298.15 K, from a machine-learned potential, ±1.9 kJ/mol)**

**NC=C=CCC(N)=O**

ion formed: atom; proton affinity (kJ/mol)
- NC(=O)CC=C=C[NH3+]: N; 949
- NC=C=CCC(N)=[OH+]: O; 928

**Nc1ccsn1**

- Nc1ccs[nH+]1: N; 912
- [NH3+]c1ccsn1: N; 852

**C#Cc1cnc(S)nc1**

- C#Cc1cnc(S)[nH+]c1: N; 885
- C#Cc1cnc([SH2+])nc1: S; 763